# Proton affinities, calculated (gas phase, 298.15 K, from a machine-learned potential, ±0.5 kcal/mol)

## N#CN1CCC(F)CC1

| ion formed | atom | proton affinity (kcal/mol) |
| --- | --- | --- |
| [NH+]#CN1CCC(F)CC1 | N | 206.2 |
| N#C[NH+]1CCC(F)CC1 | N | 192.2 |

## N#CN1CCC(O)CC1

| ion formed | atom | proton affinity (kcal/mol) |
| --- | --- | --- |
| [NH+]#CN1CCC(O)CC1 | N | 210.3 |
| N#C[NH+]1CCC(O)CC1 | N | 197.2 |
| N#CN1CCC([OH2+])CC1 | O | 180.5 |

## N#CN1CCC(S)CC1

| ion formed | atom | proton affinity (kcal/mol) |
| --- | --- | --- |
| [NH+]#CN1CCC(S)CC1 | N | 207.4 |
| N#C[NH+]1CCC(S)CC1 | N | 193.8 |
| N#CN1CCC([SH2+])CC1 | S | 185.6 |

## N#CN1CCCCC1

| ion formed | atom | proton affinity (kcal/mol) |
| --- | --- | --- |
| [NH+]#CN1CCCCC1 | N | 209.2 |
| N#C[NH+]1CCCCC1 | N | 195.4 |

## NC1CCN(Br)CC1

| ion formed | atom | proton affinity (kcal/mol) |
| --- | --- | --- |
| [NH3+]C1CCN(Br)CC1 | N | 220.3 |
| NC1CC[NH+](Br)CC1 | N | 219.8 |

## NC1CCN(F)CC1

| ion formed | atom | proton affinity (kcal/mol) |
| --- | --- | --- |
| [NH3+]C1CCN(F)CC1 | N | 216.6 |
| NC1CC[NH+](F)CC1 | N | 215.7 |

## NC1CCN(N)CC1

| ion formed | atom | proton affinity (kcal/mol) |
| --- | --- | --- |
| NC1CC[NH+](N)CC1 | N | 229.3 |
| NC1CCN([NH3+])CC1 | N | 225.6 |

## NC1CCN(O)CC1

| ion formed | atom | proton affinity (kcal/mol) |
| --- | --- | --- |
| NC1CC[NH+](O)CC1 | N | 226.5 |

## NC1CCNCC1

| ion formed | atom | proton affinity (kcal/mol) |
| --- | --- | --- |
| [NH3+]C1CCNCC1 | N | 227.2 |

## NCC1CCN(N)CC1

| ion formed | atom | proton affinity (kcal/mol) |
| --- | --- | --- |
| NCC1CCN([NH3+])CC1 | N | 219.1 |

## NCC1CCN(O)CC1

| ion formed | atom | proton affinity (kcal/mol) |
| --- | --- | --- |
| [NH3+]CC1CCN(O)CC1 | N | 221.3 |